Computed electron affinities of radicals (gas phase, 298.15 K, machine-learned potential, ±2 kJ/mol):

| radical | anion | electron affinity (kJ/mol) |
| --- | --- | --- |
| C=CCOC(=O)[CH]C(=O)O | C=CCOC(=O)[CH-]C(=O)O | 304 |
| C=CCOC(=O)CC([O])=O | C=CCOC(=O)CC(=O)[O-] | 378 |